A distorted molecule: calculated positions (Å) and forces (eV/Å, ±0.009); atoms in the order of the SMILES, hydrogens last

## CS(=O)(=O)OCCCc1ccccc1

Energy above the relaxed shape: 11.609 eV

C1: at (0.256, 1.868, -2.208); force (-1.507, 15.260, 1.805)
S2: at (1.658, 2.349, -1.303); force (1.158, -7.103, -5.669)
O3: at (1.815, 3.629, -0.855); force (0.305, 4.069, 0.599)
O4: at (2.526, 1.630, -2.293); force (0.431, 2.052, 1.947)
O5: at (1.557, 1.463, -0.114); force (0.559, -1.590, 3.149)
C6: at (1.928, -0.154, -0.070); force (-1.763, 3.873, -8.435)
C7: at (1.722, -0.473, 1.248); force (11.443, -6.807, -1.389)
C8: at (0.569, -0.392, 1.812); force (-7.629, 6.088, 11.193)
C9: at (-0.638, -0.823, 1.136); force (0.079, 11.827, 0.786)
C10: at (-1.712, 0.083, 0.608); force (8.288, 3.662, 4.911)
C11: at (-2.736, -0.333, -0.031); force (-1.668, -2.313, -1.459)
C12: at (-2.865, -1.718, -0.306); force (1.889, -0.214, 0.763)
C13: at (-1.850, -2.551, 0.214); force (-3.452, 0.323, -0.622)
C14: at (-0.885, -1.995, 1.059); force (-0.368, -16.670, -0.586)
H15: at (-0.054, 1.027, -2.113); force (-3.229, -10.285, 0.663)
H16: at (-0.051, 2.580, -3.009); force (0.879, -1.294, 0.068)
H17: at (-0.807, 2.624, -1.319); force (2.126, -1.956, -1.787)
H18: at (1.055, -0.332, -0.723); force (0.284, -1.094, 0.371)
H19: at (2.774, -0.141, -0.863); force (-0.532, -0.514, 2.474)
H20: at (1.952, -1.703, 1.263); force (0.065, 2.350, -0.620)
H21: at (2.640, -0.121, 1.698); force (-0.252, 0.278, 1.379)
H22: at (0.570, 0.852, 2.185); force (-0.992, -3.023, -1.137)
H23: at (0.657, -0.845, 3.124); force (-0.441, 0.908, -4.008)
H24: at (-1.428, 1.241, 0.914); force (-1.209, -2.931, -1.200)
H25: at (-3.214, 0.525, -0.302); force (-2.884, 1.205, -1.473)
H26: at (-3.667, -2.074, -0.882); force (-0.805, -0.579, -0.637)
H27: at (-1.954, -3.638, 0.138); force (0.120, 0.537, -0.146)
H28: at (-0.282, -3.087, 1.538); force (-0.899, 3.942, -0.937)